# Reaction thermochemistry, computed (gas phase, 298.15 K, ±0.5 to 1 kcal/mol)

reaction                                                                                                                ΔH (kcal/mol)  Gibbs energy of reaction (kcal/mol)
Oc1nncs1 + nitric acid, O[N+](=O)[O-] → O=[N+]([O-])c1nnc(O)s1 + water, O                                               -20.8          -19.7
Oc1nncs1 + chlorine, ClCl → Oc1nnc(Cl)s1 + hydrogen chloride, Cl                                                        -25.5          -25.1
CC(=O)COc1cnc2occ(Cl)c2c1S(N)(=O)=O + hydrogen, [H][H] → CC(O)COc1cnc2occ(Cl)c2c1S(N)(=O)=O                             -16.0          -7.3
CC(=O)COc1cnc2occ(Cl)c2c1S(N)(=O)=O + chlorine, ClCl → CC(=O)C(Cl)Oc1cnc2occ(Cl)c2c1S(N)(=O)=O + hydrogen chloride, Cl  -28.1          -26.9
C=COC(=O)Cc1ccc(C#N)cc1 + water, O → vinyl alcohol, C=CO + N#Cc1ccc(CC(=O)O)cc1                                         0.2            -1.0
C=COC(=O)Cc1ccc(C#N)cc1 + nitric acid, O[N+](=O)[O-] → C=COC(=O)Cc1ccc(C#N)c([N+](=O)[O-])c1 + water, O                 -23.2          -21.4
FC1CCC=C1CCl + water, O → OCC1=CCCC1F + hydrogen chloride, Cl                                                           6.4            7.0
FC1CCC=C1CCl + water, O → OC1CCC(F)C1CCl                                                                                -7.7           4.1
CC(=O)OC(F)NC(=O)c1ccccc1 + chlorine, ClCl → CC(=O)OC(F)(Cl)NC(=O)c1ccccc1 + hydrogen chloride, Cl                      -22.4          -21.3
CC(=O)OC(F)NC(=O)c1ccccc1 + chlorine, ClCl → CC(=O)OC(F)NC(=O)c1ccc(Cl)cc1 + hydrogen chloride, Cl                      -28.3          -28.1
NCc1cccc(C2CC2)n1 + chlorine, ClCl → NCc1ccc(Cl)c(C2CC2)n1 + hydrogen chloride, Cl                                      -28.2          -27.7
NCc1cccc(C2CC2)n1 + chlorine, ClCl → NCc1cccc(C2CC2Cl)n1 + hydrogen chloride, Cl                                        -28.3          -27.9
CC(=O)C1CCC(=O)C(C(C)(C)C)C1 + methane, C → ethane, CC + CC(C)(C)C1CC(C=O)CCC1=O                                        9.8            8.8
CC(=O)C1CCC(=O)C(C(C)(C)C)C1 + methanol, CO → COC(C)(O)C1CCC(=O)C(C(C)(C)C)C1                                           -6.0           7.4